Conformers (calculated, gas phase, atoms numbered as in the SMILES, hydrogens last, ±0.1 kcal/mol):

CC(=O)NCN(C)C(=O)CCc1ccccc1:

conformer	shape	energy above the lowest (kcal/mol)
1	C1-C2-N4-C5 -168°; C2-N4-C5-N6 74°; N4-C5-N6-C7 -100°; C5-N6-C8-O9 7°; N6-C8-C10-C11 146°	0.00
2	C1-C2-N4-C5 178°; C2-N4-C5-N6 -78°; N4-C5-N6-C7 108°; C5-N6-C8-O9 -3°; N6-C8-C10-C11 -72°	0.92
3	C1-C2-N4-C5 -176°; C2-N4-C5-N6 79°; N4-C5-N6-C7 -108°; C5-N6-C8-O9 -3°; N6-C8-C10-C11 -172°	1.25
4	C1-C2-N4-C5 175°; C2-N4-C5-N6 -79°; N4-C5-N6-C7 108°; C5-N6-C8-O9 1°; N6-C8-C10-C11 -89°	1.77

CC(=O)CCC(=O)c1ccc(C)cc1:

conformer	shape	energy above the lowest (kcal/mol)
1	C1-C2-C4-C5 -149°; C2-C4-C5-C6 66°; C4-C5-C6-O7 2°; C5-C6-C8-C9 0°	0.00
2	C1-C2-C4-C5 -149°; C2-C4-C5-C6 66°; C4-C5-C6-O7 2°; C5-C6-C8-C9 0°	0.00
3	C1-C2-C4-C5 150°; C2-C4-C5-C6 -67°; C4-C5-C6-O7 -1°; C5-C6-C8-C9 1°	0.04
4	C1-C2-C4-C5 -179°; C2-C4-C5-C6 179°; C4-C5-C6-O7 -1°; C5-C6-C8-C9 -179°	0.96

C[Si@](CF)(C[N+](=O)[O-])c1n[nH]c(C(F)(F)F)n1:

conformer	shape	energy above the lowest (kcal/mol)
1	C1-Si2-C3-F4 -176°; C1-Si2-C5-N6 38°; Si2-C5-N6-O7 65°; C1-Si2-C9-N10 117°; N11-C12-C13-F14 122°	0.00
2	C1-Si2-C3-F4 -65°; C1-Si2-C5-N6 -53°; Si2-C5-N6-O7 92°; C1-Si2-C9-N10 6°; N11-C12-C13-F14 118°	0.28
3	C1-Si2-C3-F4 -178°; C1-Si2-C5-N6 38°; Si2-C5-N6-O7 -112°; C1-Si2-C9-N10 -68°; N11-C12-C13-F14 0°	0.33
4	C1-Si2-C3-F4 58°; C1-Si2-C5-N6 63°; Si2-C5-N6-O7 -100°; C1-Si2-C9-N10 -8°; N11-C12-C13-F14 -2°	0.44
5	C1-Si2-C3-F4 -54°; C1-Si2-C5-N6 -169°; Si2-C5-N6-O7 -77°; C1-Si2-C9-N10 55°; N11-C12-C13-F14 -115°	0.92

CC(=O)N[C@H]1C(=O)N[C@H]1c1ccc(C#N)cc1:

conformer	shape	energy above the lowest (kcal/mol)
1	C1-C2-N4-C5 179°; C2-N4-C5-C6 -180°; N8-C9-C10-C11 13°	0.00
2	C1-C2-N4-C5 -180°; C2-N4-C5-C6 178°; N8-C9-C10-C11 10°	0.01
3	C1-C2-N4-C5 179°; C2-N4-C5-C6 -179°; N8-C9-C10-C11 14°	0.04
4	C1-C2-N4-C5 177°; C2-N4-C5-C6 -31°; N8-C9-C10-C11 -169°	3.10

O[C@H](Cl)c1ccc(F)cc1:

conformer	shape	energy above the lowest (kcal/mol)
1	H11-O1-C2-Cl3 -56°; O1-C2-C4-C5 27°	0.00
2	H11-O1-C2-Cl3 77°; O1-C2-C4-C5 -98°	0.88

CSC#CN[C@](CO)(c1nccc2cc(Br)c(C)cc12)S(N)(=O)=O:

conformer	shape	energy above the lowest (kcal/mol)
1	C4-N5-C6-C7 158°; N5-C6-C7-O8 41°; C6-C7-O8-H31 63°; N5-C6-C9-N10 -133°; N5-C6-S21-N22 -175°; hydrogen bond O8-H···O24 1.98 Å	0.00
2	C4-N5-C6-C7 156°; N5-C6-C7-O8 41°; C6-C7-O8-H31 64°; N5-C6-C9-N10 -124°; N5-C6-S21-N22 64°; hydrogen bond O8-H···O24 2.12 Å	0.31
3	C4-N5-C6-C7 -64°; N5-C6-C7-O8 146°; C6-C7-O8-H31 -68°; N5-C6-C9-N10 -24°; N5-C6-S21-N22 35°; hydrogen bond N5-H···N10 1.95 Å; hydrogen bond O8-H···O23 2.06 Å	1.09
4	C4-N5-C6-C7 81°; N5-C6-C7-O8 42°; C6-C7-O8-H31 66°; N5-C6-C9-N10 143°; N5-C6-S21-N22 175°; hydrogen bond O8-H···O23 2.00 Å	1.98
5	C4-N5-C6-C7 82°; N5-C6-C7-O8 39°; C6-C7-O8-H31 70°; N5-C6-C9-N10 143°; N5-C6-S21-N22 56°; hydrogen bond O8-H···O24 2.08 Å	1.99